## Enthalpies of isomers (computed, gas phase, 298.15 K)

### C9H10O2 (±2 kJ/mol)

isomer	ΔH relative to the lowest isomer listed (kJ/mol)
O=C(O)CCc1ccccc1	0
COC(=O)Cc1ccccc1	48
CC(=O)c1ccc(O)cc1C	51
CC(=O)c1ccccc1CO	75
O=C1CCC[C@H]1c1ccco1	129
CC(=O)O[C@H]1[C@H]2C=CC=C[C@H]21	192
OCc1cccc([C@H]2CO2)c1	203
C#CC[C@H]1C(=O)OC[C@@H]1C=C	266
C#CC/C=C/C=C\OC(C)=O	306
C#CC/C=C/C(=C)OC(C)=O	314
C#CC[C@H]1C=C(CC(=O)O)C1	315
COC[C@H]1C=C1c1ccco1	416

### C9H14O2 (±0.9 kJ/mol)

isomer	ΔH relative to the lowest isomer listed (kJ/mol)
CCC(=O)/C=C/[C@H](O)C1CC1	0
CCC(=O)/C=C\[C@H](O)C1CC1	3

### C18H35NO (±4 kJ/mol)

isomer	ΔH relative to the lowest isomer listed (kJ/mol)
C[C@H]1CC[C@H]([C@@H](O)[C@H]2CCC[C@@H](CN)[C@H]2C(C)(C)C)C1	0
CC(C)(C)N1CCCC[C@H](OC[C@@H]2CC[C@@H](C)CC2)C1	20
CO[C@]1(C)CCCCN(CCCC2CCCCCC2)C1	65

### C18H30N6 (±1.4 kJ/mol)

isomer	ΔH relative to the lowest isomer listed (kJ/mol)
C[C@H](C1NCCCN1)[C@]12CCC[C@H]1C[C@H](NCc1cncnc1)N2	0
C[C@H](C1NCCCN1)[C@]12CCC[C@H]1C[C@@H](NCc1cncnc1)N2	1
C[C@H](C1NCCCN1)[C@@]12CCC[C@H]1C[C@H](NCc1cncnc1)N2	65
C[C@H](C1NCCCN1)[C@]12CCC[C@@H]1C[C@H](NCc1cncnc1)N2	81

### C6H8N2O (±0.8 kJ/mol)

isomer	ΔH relative to the lowest isomer listed (kJ/mol)
NC/N=C/c1ccco1	0
NC/N=C\c1ccco1	6

### C5H10N4O3 (±2 kJ/mol)

isomer	ΔH relative to the lowest isomer listed (kJ/mol)
NC(=O)CNC(=O)NCC(N)=O	0
NC(=O)CNC(=O)[C@H](N)C(N)=O	5
CC(=O)NNC(=O)NNC(C)=O	198
NC(=O)N1CCN([N+](=O)[O-])CC1	432
OCCONc1nn[nH]c1CO	493

### C14H12N2O (±3 kJ/mol)

isomer	ΔH relative to the lowest isomer listed (kJ/mol)
Oc1nc2ccc(Cc3ccccc3)cc2[nH]1	0
Nc1ccc(-c2ccc(-c3ccco3)[nH]2)cc1	101
c1ccc2c(CCc3conn3)cccc2c1	200
C=CO[C@H](/C=C/c1ccc(C#N)cc1)CC#N	243
C=C(CC#N)CO/C=C\c1ccc(C#N)cc1	243
C=C[C@H](CC#N)O/C=C\c1ccc(C#N)cc1	244
C=C[C@H](C#N)OC/C=C/c1ccc(C#N)cc1	277
C#Cc1c(C(C)C)c(O)cc2c1ncn2C#C	405

### C11H12O (±2 kJ/mol)

isomer	ΔH relative to the lowest isomer listed (kJ/mol)
Cc1ccc(/C=C/[C@H]2CO2)cc1	0
OCCC#CCc1ccccc1	19